Reaction enthalpies from bond strengths, calculated (isolated molecules, 298.15 K, bond dissociation enthalpies in kcal/mol, ±0.5 kcal/mol):

ONc1cncnn1 + Cl → Clc1cncnn1 + NO
Broken: C-N in ONc1cncnn1 85.2, Cl-H in Cl 103.0
Formed: C-Cl in Clc1cncnn1 92.2, N-H in NO 84.8
ΔH = 188.2 - 177.0 = 11.2 kcal/mol

ONc1cnsn1 + [H][H] → NO + c1cnsn1
Broken: N-C in ONc1cnsn1 86.6, H-H in [H][H] 104.1
Formed: N-H in NO 84.8, C-H in c1cnsn1 113.4
ΔH = 190.7 - 198.2 = -7.5 kcal/mol